**Computed bond dissociation enthalpies (isolated molecules, 298.15 K, ±1.9 kJ/mol)**

CC(C)CCC(C)CO

| bond | radicals formed | bond dissociation enthalpy (kJ/mol) |
| --- | --- | --- |
| C-C | [CH3] + C[CH]CCC(C)CO | 368 |
| C-C | C[CH]C + [CH2]CC(C)CO | 364 |
| C-C | [CH2]C(C)C + [CH2]C(C)CO | 368 |
| C-C | [CH2]CC(C)C + C[CH]CO | 365 |
| C-C | CC(C)CC[CH]CO + [CH3] | 370 |
| C-C | C[CH]CCC(C)C + [CH2]O | 354 |
| C-O | [CH2]C(C)CCC(C)C + [OH] | 394 |
| C-H | [CH2]C(C)CCC(C)CO + [H] | 426 |
| C-H | C[C](C)CCC(C)CO + [H] | 406 |
| C-H | CC(C)[CH]CC(C)CO + [H] | 413 |
| C-H | CC(C)C[CH]C(C)CO + [H] | 410 |
| C-H | C[C](CO)CCC(C)C + [H] | 407 |
| C-H | [CH2]C(CO)CCC(C)C + [H] | 424 |
| C-H | CC(C)CCC(C)[CH]O + [H] | 398 |
| O-H | CC(C)CCC(C)C[O] + [H] | 436 |

FC(Cl)Br

| bond | radicals formed | bond dissociation enthalpy (kJ/mol) |
| --- | --- | --- |
| C-F | [F] + Cl[CH]Br | 451 |
| C-Cl | F[CH]Br + [Cl] | 338 |
| C-Br | F[CH]Cl + [Br] | 272 |
| C-H | F[C](Cl)Br + [H] | 406 |

O=[N+]([O-])c1cnncn1

| bond | radicals formed | bond dissociation enthalpy (kJ/mol) |
| --- | --- | --- |
| C-H | O=[N+]([O-])c1[c]nncn1 + [H] | 467 |
| C-H | O=[N+]([O-])c1cnn[c]n1 + [H] | 469 |
| C-N | O=[N+][O-] + [c]1cnncn1 | 249 |

CCC=CCl

| bond | radicals formed | bond dissociation enthalpy (kJ/mol) |
| --- | --- | --- |
| C-C | [CH3] + [CH2]C=CCl | 309 |
| C-C | [CH2]C + [CH]=CCl | 426 |
| C-Cl | [CH]=CCC + [Cl] | 401 |
| C-H | [CH2]CC=CCl + [H] | 426 |
| C-H | C[CH]C=CCl + [H] | 354 |
| C-H | CC[C]=CCl + [H] | 453 |
| C-H | CCC=[C]Cl + [H] | 457 |

N#CCC=CC(=O)CS

| bond | radicals formed | bond dissociation enthalpy (kJ/mol) |
| --- | --- | --- |
| C-C | [C]#N + [CH2]C=CC(=O)CS | 427 |
| C-C | [CH2]C#N + [CH]=CC(=O)CS | 392 |
| C-C | [CH]=CCC#N + O=[C]CS | 406 |
| C-C | N#CCC=C[C]=O + [CH2]S | 324 |
| C-S | [CH2]C(=O)C=CCC#N + [SH] | 282 |
| C-H | N#C[CH]C=CC(=O)CS + [H] | 338 |
| C-H | N#CC[C]=CC(=O)CS + [H] | 462 |
| C-H | N#CCC=[C]C(=O)CS + [H] | 459 |
| C-H | N#CCC=CC(=O)[CH]S + [H] | 334 |
| S-H | N#CCC=CC(=O)C[S] + [H] | 366 |

N=C(CCl)OCF

| bond | radicals formed | bond dissociation enthalpy (kJ/mol) |
| --- | --- | --- |
| C-C | N=[C]OCF + [CH2]Cl | 387 |
| C-Cl | [CH2]C(=N)OCF + [Cl] | 324 |
| C-O | N=[C]CCl + [O]CF | 398 |
| C-O | N=C([O])CCl + [CH2]F | 365 |
| C-F | [CH2]OC(=N)CCl + [F] | 482 |
| N-H | [N]=C(CCl)OCF + [H] | 424 |
| C-H | N=C([CH]Cl)OCF + [H] | 383 |
| C-H | N=C(CCl)O[CH]F + [H] | 424 |